Computed bond dissociation enthalpies (isolated molecules, 298.15 K, from a machine-learned potential, ±2 kJ/mol)

CC(=O)OC(CCCO)C(N)=O

bond,radicals formed,bond dissociation enthalpy (kJ/mol)
C-O,CC([O])=O + NC(=O)[CH]CCCO,339.2
C-C,CC(=O)O[CH]C(N)=O + [CH2]CCO,359.5
C-C,CC(=O)O[CH]CCCO + N[C]=O,361.6
C-C,[CH2]CC(OC(C)=O)C(N)=O + [CH2]O,369.2
C-C,[CH2]C(OC(C)=O)C(N)=O + [CH2]CO,387.8
C-H,CC(=O)OC(CC[CH]O)C(N)=O + [H] (hydrogen atom),388.1
C-C,[CH3] (methyl radical) + NC(=O)C(CCCO)O[C]=O,394.6
C-H,CC(=O)O[C](CCCO)C(N)=O + [H] (hydrogen atom),398.5
C-O,[CH2]CCC(OC(C)=O)C(N)=O + [OH] (hydroxyl radical),400.3
C-O,C[C]=O (acetyl radical) + NC(=O)C([O])CCCO,407.9
C-H,[CH2]C(=O)OC(CCCO)C(N)=O + [H] (hydrogen atom),411.5
C-H,CC(=O)OC([CH]CCO)C(N)=O + [H] (hydrogen atom),412.4
C-H,CC(=O)OC(C[CH]CO)C(N)=O + [H] (hydrogen atom),415.1
C-N,CC(=O)OC([C]=O)CCCO + [NH2] (amino radical),422.2
O-H,CC(=O)OC(CCC[O])C(N)=O + [H] (hydrogen atom),445.6
N-H,CC(=O)OC(CCCO)C([NH])=O + [H] (hydrogen atom),478.7

N#CCC#CCCc1ccccc1

bond,radicals formed,bond dissociation enthalpy (kJ/mol)
C-C,[CH2]C#CCC#N + [CH2]c1ccccc1 (benzyl radical),284.6
C-H,N#C[CH]C#CCCc1ccccc1 + [H] (hydrogen atom),347.7
C-H,N#CCC#CC[CH]c1ccccc1 + [H] (hydrogen atom),377.3
C-H,N#CCC#C[CH]Cc1ccccc1 + [H] (hydrogen atom),380.2
C-C,[CH2]CC#CCC#N + [c]1ccccc1 (phenyl radical),437.8
C-C,[C]#N + [CH2]C#CCCc1ccccc1,445.6
C-H,N#CCC#CCCc1[c]cccc1 + [H] (hydrogen atom),469.6
C-H,N#CCC#CCCc1c[c]ccc1 + [H] (hydrogen atom),470.3
C-H,N#CCC#CCCc1cc[c]cc1 + [H] (hydrogen atom),471.7
C-C,[CH2]C#N + [C]#CCCc1ccccc1,480.9
C-C,[C]#CCC#N + [CH2]Cc1ccccc1,534.3

C=CC(OC(=O)C[N+](=O)[O-])C1CCC1

bond,radicals formed,bond dissociation enthalpy (kJ/mol)
C-N,[CH2]C(=O)OC(C=C)C1CCC1 + O=[N+][O-],222.7
C-C,C=C[CH]OC(=O)C[N+](=O)[O-] + [CH]1CCC1,324.9
C-O,C=C[CH]C1CCC1 + [O]C(=O)C[N+](=O)[O-],336.8
C-H,C=C[C](OC(=O)C[N+](=O)[O-])C1CCC1 + [H] (hydrogen atom),358.2
C-C,C=CC(O[C]=O)C1CCC1 + [CH2][N+](=O)[O-],369.9
C-C,[CH]=C (vinyl radical) + O=C(C[N+](=O)[O-])O[CH]C1CCC1,413.9
C-H,C=CC(OC(=O)C[N+](=O)[O-])[C]1CCC1 + [H] (hydrogen atom),415.1
C-H,C=CC(OC(=O)[CH][N+](=O)[O-])C1CCC1 + [H] (hydrogen atom),415.9
C-H,C=CC(OC(=O)C[N+](=O)[O-])C1C[CH]C1 + [H] (hydrogen atom),418.9
C-H,C=CC(OC(=O)C[N+](=O)[O-])C1[CH]CC1 + [H] (hydrogen atom),420.1
C-O,C=CC([O])C1CCC1 + O=[C]C[N+](=O)[O-],424.3
C-H,C=[C]C(OC(=O)C[N+](=O)[O-])C1CCC1 + [H] (hydrogen atom),458.5
C-H,[CH]=CC(OC(=O)C[N+](=O)[O-])C1CCC1 + [H] (hydrogen atom),468.5

COC(Cc1ccc(F)cc1)(OC)C1CC1

bond,radicals formed,bond dissociation enthalpy (kJ/mol)
C-C,CO[C](OC)C1CC1 + [CH2]c1ccc(F)cc1,320.1
C-O,[CH3] (methyl radical) + COC([O])(Cc1ccc(F)cc1)C1CC1,349.9
C-O,C[O] (methoxy radical) + CO[C](Cc1ccc(F)cc1)C1CC1,373.3
C-H,COC([CH]c1ccc(F)cc1)(OC)C1CC1 + [H] (hydrogen atom),380.0
C-H,[CH2]OC(Cc1ccc(F)cc1)(OC)C1CC1 + [H] (hydrogen atom),401.9
C-C,CO[C](Cc1ccc(F)cc1)OC + [CH]1CC1,408.6
C-C,[CH2]C(OC)(OC)C1CC1 + Fc1cc[c]cc1,441.4
C-H,COC(Cc1ccc(F)cc1)(OC)[C]1CC1 + [H] (hydrogen atom),454.5
C-H,COC(Cc1ccc(F)cc1)(OC)C1[CH]C1 + [H] (hydrogen atom),456.1
C-H,COC(Cc1[c]cc(F)cc1)(OC)C1CC1 + [H] (hydrogen atom),472.6
C-H,COC(Cc1c[c]c(F)cc1)(OC)C1CC1 + [H] (hydrogen atom),480.6
C-F,COC(Cc1cc[c]cc1)(OC)C1CC1 + [F] (fluorine atom),530.0

COCNC(=O)NCC(=O)OC

bond,radicals formed,bond dissociation enthalpy (kJ/mol)
C-H,COCNC(=O)N[CH]C(=O)OC + [H] (hydrogen atom),349.4
C-O,C[O] (methoxy radical) + [CH2]NC(=O)NCC(=O)OC,349.6
C-O,[CH3] (methyl radical) + COC(=O)CNC(=O)NC[O],352.9
C-C,[CH2]NC(=O)NCOC + CO[C]=O,365.4
C-O,COCNC(=O)NCC([O])=O + [CH3] (methyl radical),368.4
C-N,COCNC([NH])=O + [CH2]C(=O)OC,368.9
C-N,[CH2]OC + COC(=O)CNC([NH])=O,385.7
C-N,COCN[C]=O + COC(=O)C[NH],397.3
C-H,CO[CH]NC(=O)NCC(=O)OC + [H] (hydrogen atom),400.6
C-N,COC[NH] + COC(=O)CN[C]=O,401.1
C-H,[CH2]OCNC(=O)NCC(=O)OC + [H] (hydrogen atom),409.9
C-H,[CH2]OC(=O)CNC(=O)NCOC + [H] (hydrogen atom),417.9
C-O,COCNC(=O)NC[C]=O + C[O] (methoxy radical),419.3
N-H,COCNC(=O)[N]CC(=O)OC + [H] (hydrogen atom),436.3
N-H,COC[N]C(=O)NCC(=O)OC + [H] (hydrogen atom),437.2

CN(C)c1ccncc1C(F)(F)F

bond,radicals formed,bond dissociation enthalpy (kJ/mol)
C-N,[CH3] (methyl radical) + C[N]c1ccncc1C(F)(F)F,301.9
C-H,[CH2]N(C)c1ccncc1C(F)(F)F + [H] (hydrogen atom),381.8
C-N,C[N]C + FC(F)(F)c1[c]ccnc1,391.3
C-C,CN(C)c1[c]cncc1 + F[C](F)F,433.6
C-H,CN(C)c1ccn[c]c1C(F)(F)F + [H] (hydrogen atom),448.6
C-H,CN(C)c1c[c]ncc1C(F)(F)F + [H] (hydrogen atom),450.1
C-H,CN(C)c1[c]cncc1C(F)(F)F + [H] (hydrogen atom),470.8
C-F,CN(C)c1ccncc1[C](F)F + [F] (fluorine atom),495.7

CC(C)N1CCC(C=O)C1

bond,radicals formed,bond dissociation enthalpy (kJ/mol)
C-N,C[CH]C (isopropyl radical) + O=CC1CC[N]C1,324.3
C-C,CC(C)N1C[CH]CC1 + [CH]=O (formyl radical),339.6
C-C,[CH3] (methyl radical) + C[CH]N1CCC(C=O)C1,346.2
C-H,CC(C)N1CC[C](C=O)C1 + [H] (hydrogen atom),361.7
C-H,CC(C)N1CCC([C]=O)C1 + [H] (hydrogen atom),373.2
C-H,CC(C)N1[CH]C(C=O)CC1 + [H] (hydrogen atom),373.4
C-H,CC(C)N1[CH]CC(C=O)C1 + [H] (hydrogen atom),383.5
C-H,C[C](C)N1CCC(C=O)C1 + [H] (hydrogen atom),384.8
C-H,CC(C)N1C[CH]C(C=O)C1 + [H] (hydrogen atom),411.8
C-H,[CH2]C(C)N1CCC(C=O)C1 + [H] (hydrogen atom),426.3

C#CCCCCC(C)=O

bond,radicals formed,bond dissociation enthalpy (kJ/mol)
C-C,C#C[CH2] + [CH2]CCC(C)=O,330.4
C-C,C#CCCC[CH2] + C[C]=O (acetyl radical),351.5
C-C,C#CCC[CH2] + [CH2]C(C)=O,353.1
C-C,C#CCCCC[C]=O + [CH3] (methyl radical),354.1
C-H,C#C[CH]CCCC(C)=O + [H] (hydrogen atom),371.5
C-C,C#CC[CH2] + [CH2]CC(C)=O,378.6
C-H,C#CCCC[CH]C(C)=O + [H] (hydrogen atom),384.7
C-H,C#CCCCCC([CH2])=O + [H] (hydrogen atom),403.4
C-H,C#CCC[CH]CC(C)=O + [H] (hydrogen atom),415.4
C-H,C#CC[CH]CCC(C)=O + [H] (hydrogen atom),419.0
C-C,[C]#C + [CH2]CCCC(C)=O,524.8
C-H,[C]#CCCCCC(C)=O + [H] (hydrogen atom),556.7